**Electron affinities of radicals, computed (isolated molecules, 298.15 K, machine-learned potential, ±3 kJ/mol)**

radical: anion | electron affinity (kJ/mol)
N#Cc1[nH]ncc1[S]: N#Cc1[nH]ncc1[S-] | 270.2
[CH2]C(=O)Oc1ccc2ccc(S(C)(=O)=O)nc2c1: [CH2-]C(=O)Oc1ccc2ccc(S(C)(=O)=O)nc2c1 | 256.9
[CH2]S(=O)(=O)c1ccc2ccc(OC(C)=O)cc2n1: [CH2-]S(=O)(=O)c1ccc2ccc(OC(C)=O)cc2n1 | 243.6